Computed enthalpies of homolysis of CCc1cc2ccc(C(C)=O)cc2o1 (gas phase, 298.15 K, from a machine-learned potential, ±2 kJ/mol)

bond: radicals formed; enthalpy of homolysis (kJ/mol)
- C-C: methyl radical ([CH3]) + [CH2]c1cc2ccc(C(C)=O)cc2o1; 312
- C-C: ethyl radical ([CH2]C) + CC(=O)c1ccc2c[c]oc2c1; 472
- C-C: CCc1cc2cc[c]cc2o1 + acetyl radical (C[C]=O); 414
- C-C: CCc1cc2ccc([C]=O)cc2o1 + methyl radical ([CH3]); 354
- C-H: [CH2]Cc1cc2ccc(C(C)=O)cc2o1 + hydrogen atom ([H]); 428
- C-H: C[CH]c1cc2ccc(C(C)=O)cc2o1 + hydrogen atom ([H]); 353
- C-H: CCc1[c]c2ccc(C(C)=O)cc2o1 + hydrogen atom ([H]); 503
- C-H: CCc1cc2[c]cc(C(C)=O)cc2o1 + hydrogen atom ([H]); 474
- C-H: CCc1cc2c[c]c(C(C)=O)cc2o1 + hydrogen atom ([H]); 470
- C-H: [CH2]C(=O)c1ccc2cc(CC)oc2c1 + hydrogen atom ([H]); 405
- C-H: CCc1cc2ccc(C(C)=O)[c]c2o1 + hydrogen atom ([H]); 477